Electron affinities of radicals (calculated, gas phase, 298.15 K, ±0.02 eV)

radical	anion	electron affinity (eV)
[C]#CCOC(=O)NCC	[C-]#CCOC(=O)NCC	3.538
C#CCOC(=O)[N]CC	C#CCOC(=O)[N-]CC	2.804